Isomers, computed (isolated molecules, 298.15 K)

C15H24N2O3 (±0.9 kcal/mol):

isomer	relative enthalpy (kcal/mol)
O=C(C[C@@H]1CCO[C@H](/N=N/C2CC2)O1)C1CCCCC1	35.3
COC(=O)N1CC[C@@]2(/C=N/O)CCC[C@H]3CCCC[C@]312	0.0

C7H10O4 (±0.2 kcal/mol):

isomer	relative enthalpy (kcal/mol)
CC[C@@H]1C[C@@H](C(=O)O)C(=O)O1	1.0
CC[C@@H]1C[C@H](C(=O)O)C(=O)O1	0.0

C9H9NS (±0.5 kcal/mol):

isomer	relative enthalpy (kcal/mol)
CC#C[C@@H]1CN1c1cccs1	16.5
CSC1=C[C@@H]1c1ccncc1	0.0

C15H14O2 (±0.7 kcal/mol):

isomer	relative enthalpy (kcal/mol)
C(=C(/Oc1ccccc1)C1CC1)/c1ccco1	69.1
O=C(O)Cc1cccc(Cc2ccccc2)c1	1.7
Cc1ccc(/C=C/C(=O)Cc2ccco2)cc1	41.5
CC(=O)OC(c1ccccc1)c1ccccc1	9.3
COC(=O)c1ccc2cccc(C3CC3)c2c1	23.7
c1ccc(C[C@@H]2O[C@@H]2Oc2ccccc2)cc1	48.8
CC(=O)c1cccc(OCc2ccccc2)c1	24.6
COc1cccc(C(=O)Cc2ccccc2)c1	27.0
Cc1ccc([C@@H](C(=O)O)c2ccccc2)cc1	2.4
COC(=O)C(c1ccccc1)c1ccccc1	14.6
O=C(O)Cc1ccc(Cc2ccccc2)cc1	1.9
Cc1cccc(C(=O)O)c1Cc1ccccc1	0.0

C15H22N2O2S2 (±0.9 kcal/mol):

isomer	relative enthalpy (kcal/mol)
O=S(=O)(CC[C@@H]1CCc2ncccc21)[C@@H]1CCCSNC1	13.7
C[C@@H](Sc1cncc(S(N)(=O)=O)c1)[C@@]12CCCC[C@@H]1CC2	18.6
NS(=O)(=O)[C@@]12CSC[C@@H]1CCCC[C@H]2Nc1ccccc1	0.0
O=S(=O)(CCC1CCCC1)N[C@@H]1CCSc2cnccc21	0.5
O=C(OCc1cn[nH]c1)[C@@]12CCSCC[C@H]1CCCCS2	9.5
O=S(=O)(N[C@@H]1CSCCC[C@H]2CCN[C@@H]21)c1ccccc1	9.8
CN(C)[C@@H]1CCC[C@@H]2CSN[C@@]21S(=O)(=O)c1ccccc1	26.5
CS[C@@H]1CCC[C@H]2CCC[C@@H](S(=O)(=O)c3cccnn3)[C@@H]21	25.2

C11H13ClO2S (±0.2 kcal/mol):

isomer	relative enthalpy (kcal/mol)
C[S@@](=O)[C@H](CC=O)Cc1ccc(Cl)cc1	0.0
C[S@@](=O)[C@@H](CC=O)Cc1ccc(Cl)cc1	0.8